**Computed enthalpies of homolysis (isolated molecules, 298.15 K, some bonds left out, machine-learned potential, ±0.6 kcal/mol)**

CCc1c(C(=O)c2cc(C(C)(C)C)[nH]n2)ccc(C)c1C(Br)=CS

bond: radicals formed | enthalpy of homolysis (kcal/mol)
C-H: CCc1c(C(=O)c2[c]c(C(C)(C)C)[nH]n2)ccc(C)c1C(Br)=CS + [H] | 121.5
C-C: CCc1[c]c(C)ccc1C(=O)c1cc(C(C)(C)C)[nH]n1 + SC=[C]Br | 114.0
C-H: CCc1c(C(=O)c2cc(C(C)(C)C)[nH]n2)c[c]c(C)c1C(Br)=CS + [H] | 112.8
C-H: CCc1c(C(=O)c2cc(C(C)(C)C)[nH]n2)[c]cc(C)c1C(Br)=CS + [H] | 112.1
C-C: CCc1c(C(=O)c2c[c][nH]n2)ccc(C)c1C(Br)=CS + C[C](C)C | 108.4
N-H: CCc1c(C(=O)C2=N[N]C(C(C)(C)C)=C2)ccc(C)c1C(Br)=CS + [H] | 105.9
C-C: CCc1c(C(Br)=CS)[c]ccc1C(=O)c1cc(C(C)(C)C)[nH]n1 + [CH3] | 104.9
C-H: CCc1c(C(=O)c2cc(C(C)(C)C)[nH]n2)ccc(C)c1C(Br)=[C]S + [H] | 104.8
C-H: [CH2]C(C)(C)c1cc(C(=O)c2ccc(C)c(C(Br)=CS)c2CC)n[nH]1 + [H] | 102.3
C-C: CCc1c([C]=O)ccc(C)c1C(Br)=CS + CC(C)(C)c1c[c]n[nH]1 | 101.7
C-H: [CH2]Cc1c(C(=O)c2cc(C(C)(C)C)[nH]n2)ccc(C)c1C(Br)=CS + [H] | 101.4
C-C: [CH2]C + Cc1ccc(C(=O)c2cc(C(C)(C)C)[nH]n2)[c]c1C(Br)=CS | 100.4
C-C: CCc1[c]ccc(C)c1C(Br)=CS + CC(C)(C)c1cc([C]=O)n[nH]1 | 97.3
C-H: [CH2]c1ccc(C(=O)c2cc(C(C)(C)C)[nH]n2)c(CC)c1C(Br)=CS + [H] | 90.4
C-H: C[CH]c1c(C(=O)c2cc(C(C)(C)C)[nH]n2)ccc(C)c1C(Br)=CS + [H] | 89.8
C-S: [CH]=C(Br)c1c(C)ccc(C(=O)c2cc(C(C)(C)C)[nH]n2)c1CC + [SH] | 87.3
S-H: CCc1c(C(=O)c2cc(C(C)(C)C)[nH]n2)ccc(C)c1C(Br)=C[S] + [H] | 80.9
C-C: [CH3] + [CH2]c1c(C(=O)c2cc(C(C)(C)C)[nH]n2)ccc(C)c1C(Br)=CS | 77.9
C-C: CCc1c(C(=O)c2cc([C](C)C)[nH]n2)ccc(C)c1C(Br)=CS + [CH3] | 76.6
C-Br: CCc1c(C(=O)c2cc(C(C)(C)C)[nH]n2)ccc(C)c1[C]=CS + [Br] | 71.2

COC(=O)c1cc(Cl)oc1[N+](=O)[O-]

C-H: COC(=O)c1[c]c(Cl)oc1[N+](=O)[O-] + [H] | 122.9
C-C: CO[C]=O + O=[N+]([O-])c1[c]cc(Cl)o1 | 110.1
C-Cl: COC(=O)c1c[c]oc1[N+](=O)[O-] + [Cl] | 101.1
C-O: C[O] + O=[C]c1cc(Cl)oc1[N+](=O)[O-] | 100.1
C-H: [CH2]OC(=O)c1cc(Cl)oc1[N+](=O)[O-] + [H] | 100.0
C-O: [CH3] + [O]C(=O)c1cc(Cl)oc1[N+](=O)[O-] | 89.1
C-N: COC(=O)c1[c]oc(Cl)c1 + O=[N+][O-] | 69.4

CC(c1ccccc1)C1(C(NN)C(=O)c2nnno2)CCC1

C-H: CC(c1cc[c]cc1)C1(C(NN)C(=O)c2nnno2)CCC1 + [H] | 112.9
C-H: CC(c1c[c]ccc1)C1(C(NN)C(=O)c2nnno2)CCC1 + [H] | 112.3
C-H: CC(c1[c]cccc1)C1(C(NN)C(=O)c2nnno2)CCC1 + [H] | 111.4
C-H: [CH2]C(c1ccccc1)C1(C(NN)C(=O)c2nnno2)CCC1 + [H] | 100.6
C-C: C[CH]C1(C(NN)C(=O)c2nnno2)CCC1 + [c]1ccccc1 | 99.9
C-H: CC(c1ccccc1)C1(C(NN)C(=O)c2nnno2)C[CH]C1 + [H] | 98.7
C-H: CC(c1ccccc1)C1(C(NN)C(=O)c2nnno2)[CH]CC1 + [H] | 96.6
C-H: C[C](c1ccccc1)C1(C(NN)C(=O)c2nnno2)CCC1 + [H] | 87.4
N-H: CC(c1ccccc1)C1(C(N[NH])C(=O)c2nnno2)CCC1 + [H] | 83.3
C-C: CC(c1ccccc1)C1([CH]NN)CCC1 + O=[C]c1nnno1 | 81.9
N-H: CC(c1ccccc1)C1(C([N]N)C(=O)c2nnno2)CCC1 + [H] | 80.7
C-C: [CH3] + NNC(C(=O)c1nnno1)C1([CH]c2ccccc2)CCC1 | 76.1
C-H: CC(c1ccccc1)C1([C](NN)C(=O)c2nnno2)CCC1 + [H] | 75.4
C-C: C[CH]c1ccccc1 + NNC([C]1CCC1)C(=O)c1nnno1 | 72.1
N-N: CC(c1ccccc1)C1(C([NH])C(=O)c2nnno2)CCC1 + [NH2] | 66.0
C-C: CC([C]1CCC1)c1ccccc1 + NN[CH]C(=O)c1nnno1 | 59.6
C-N: CC(c1ccccc1)C1([CH]C(=O)c2nnno2)CCC1 + [NH]N | 55.9

N=C(CC(=O)O)Cc1cccs1

C-H: N=C(CC(=O)O)Cc1cc[c]s1 + [H] | 117.7
C-H: N=C(CC(=O)O)Cc1[c]ccs1 + [H] | 116.0
C-H: N=C(CC(=O)O)Cc1c[c]cs1 + [H] | 115.4
O-H: N=C(CC([O])=O)Cc1cccs1 + [H] | 110.2
C-O: N=C(C[C]=O)Cc1cccs1 + [OH] | 109.3
C-C: [CH2]C(=N)CC(=O)O + [c]1cccs1 | 98.9
N-H: [N]=C(CC(=O)O)Cc1cccs1 + [H] | 91.1
C-H: N=C([CH]C(=O)O)Cc1cccs1 + [H] | 88.8
C-C: N=[C]Cc1cccs1 + [CH2]C(=O)O | 86.2
C-C: [CH2]C(=N)Cc1cccs1 + O=[C]O | 84.6
C-H: N=C([CH]c1cccs1)CC(=O)O + [H] | 83.1
C-C: N=[C]CC(=O)O + [CH2]c1cccs1 | 75.7

N#CC1CCN(N)CC1

C-C: [C]#N + NN1CC[CH]CC1 | 120.2
C-H: N#CC1[CH]CN(N)CC1 + [H] | 101.6
C-H: N#CC1C[CH]N(N)CC1 + [H] | 92.7
C-H: N#C[C]1CCN(N)CC1 + [H] | 90.8
N-H: N#CC1CCN([NH])CC1 + [H] | 82.2
N-N: N#CC1CC[N]CC1 + [NH2] | 64.5

C=Cc1coc(C(F)(F)F)n1

C-C: [CH]=C + FC(F)(F)c1n[c]co1 | 125.2
C-H: C=Cc1[c]oc(C(F)(F)F)n1 + [H] | 122.0
C-F: C=Cc1coc([C](F)F)n1 + [F] | 118.1
C-H: [CH]=Cc1coc(C(F)(F)F)n1 + [H] | 113.0
C-C: C=Cc1co[c]n1 + F[C](F)F | 110.8
C-H: C=[C]c1coc(C(F)(F)F)n1 + [H] | 110.7